Vibrations, computed (isolated molecules, harmonic):

CS(=O)(=O)[C@@H]1C[C@@H]1OC(F)(F)F, C5H7F3O3S:

Harmonic vibrations (cm^-1): 28, 57, 74, 130, 165, 209, 216, 248, 303, 347, 369, 436, 460, 490, 526, 545, 602, 636, 674, 715, 794, 820, 858, 913, 967, 983, 1015, 1047, 1081, 1085, 1137, 1173, 1186, 1212, 1239, 1266, 1312, 1340, 1354, 1387, 1417, 1460, 1468, 1488, 3063, 3160, 3167, 3184, 3188, 3203, 3263
Zero-point energy: 343.7 kJ/mol
Entropy at 298.15 K (vibrations below 60 cm^-1 counted as 60): 448.8 J/(mol K)
Rotational constants (GHz): 1.760, 0.491, 0.462

CN(C)c1cccc(S(C)(=O)=O)n1, C8H12N2O2S:

Harmonic vibrations (cm^-1): 32, 62, 96, 114, 124, 132, 170, 198, 240, 256, 286, 294, 319, 373, 412, 458, 494, 524, 545, 563, 650, 678, 741, 778, 811, 838, 894, 970, 977, 988, 1003, 1014, 1087, 1101, 1135, 1156, 1162, 1187, 1204, 1218, 1290, 1336, 1345, 1374, 1407, 1445, 1452, 1456, 1466, 1471, 1490, 1502, 1512, 1522, 1552, 1599, 1648, 3002, 3019, 3064, 3090, 3114, 3145, 3164, 3169, 3186, 3196, 3231, 3237
Zero-point energy: 525.0 kJ/mol
Entropy at 298.15 K (vibrations below 60 cm^-1 counted as 60): 482.0 J/(mol K)
Rotational constants (GHz): 1.367, 0.468, 0.379

COP(=O)(OC)O[C@@H]1CCC[C@@H]1Br, C7H14BrO4P:

Harmonic vibrations (cm^-1): 24, 39, 68, 78, 93, 103, 107, 112, 142, 159, 200, 232, 274, 310, 324, 370, 417, 498, 519, 548, 590, 628, 697, 794, 798, 860, 886, 903, 942, 953, 986, 1025, 1063, 1092, 1098, 1137, 1151, 1167, 1192, 1193, 1217, 1220, 1221, 1245, 1265, 1288, 1308, 1308, 1330, 1347, 1357, 1414, 1483, 1487, 1488, 1496, 1508, 1510, 1517, 1518, 1518, 3027, 3042, 3058, 3059, 3076, 3084, 3116, 3129, 3138, 3142, 3145, 3165, 3172, 3174
Zero-point energy: 576.2 kJ/mol
Entropy at 298.15 K (vibrations below 60 cm^-1 counted as 60): 529.5 J/(mol K)
Rotational constants (GHz): 0.894, 0.365, 0.295